**Enthalpies of isomers, computed (gas phase, 298.15 K)**

C5H8ClF3O2S (±0.2 kcal/mol):

{"isomer": "C[S@@](=O)[C@@H](Cl)CCOC(F)(F)F", "relative_enthalpy_kcal_per_mol": 0.0}
{"isomer": "C[S@@](=O)[C@H](Cl)CCOC(F)(F)F", "relative_enthalpy_kcal_per_mol": 0.7}

C15H21NO (±0.3 kcal/mol):

{"isomer": "CC(=O)N[C@H]1CC[C@H](c2ccc(C)cc2)CC1", "relative_enthalpy_kcal_per_mol": 0.0}
{"isomer": "CC(=O)N[C@H]1CC[C@@H](c2ccc(C)cc2)CC1", "relative_enthalpy_kcal_per_mol": 0.8}

C11H18F3N3O2 (±0.3 kcal/mol):

{"isomer": "COC(=O)[C@@H]1NC[C@]2(C(F)(F)F)CCCCN[C@@H]2N1", "relative_enthalpy_kcal_per_mol": 0.0}
{"isomer": "COC(=O)[C@@H]1NC[C@@]2(C(F)(F)F)CCCCN[C@H]2N1", "relative_enthalpy_kcal_per_mol": 0.3}
{"isomer": "COC(=O)[C@@H]1NC[C@@]2(C(F)(F)F)CCCCN[C@@H]2N1", "relative_enthalpy_kcal_per_mol": 0.6}
{"isomer": "COC(=O)[C@@H]1NC[C@]2(C(F)(F)F)CCCCN[C@H]2N1", "relative_enthalpy_kcal_per_mol": 3.4}

C5H7F3N2O3S (±0.2 kcal/mol):

{"isomer": "CN1C[C@@H](OC(F)(F)F)[C@H]([N+](=O)[O-])S1", "relative_enthalpy_kcal_per_mol": 0.0}
{"isomer": "CN1C[C@@H](OC(F)(F)F)[C@@H]([N+](=O)[O-])S1", "relative_enthalpy_kcal_per_mol": 2.2}

C6H12N2O (±0.19 kcal/mol):

{"isomer": "CC(=O)N[C@@H]1CC[C@H]1N", "relative_enthalpy_kcal_per_mol": 0.0}
{"isomer": "CC(=O)N[C@@H]1CC[C@@H]1N", "relative_enthalpy_kcal_per_mol": 1.1}

C14H17NO8 (±0.3 kcal/mol):

{"isomer": "CC(=O)OCC[C@@H]1COCC[C@@H]1OC(=O)c1coc(C(=O)O)n1", "relative_enthalpy_kcal_per_mol": 0.0}
{"isomer": "CC(=O)OCC[C@@H]1COCC[C@H]1OC(=O)c1coc(C(=O)O)n1", "relative_enthalpy_kcal_per_mol": 1.4}

C7H12O4 (±0.5 kcal/mol):

{"isomer": "O=C(O)CCCCCC(=O)O", "relative_enthalpy_kcal_per_mol": 0.0}
{"isomer": "CC(=O)OC[C@@H](C)CC(=O)O", "relative_enthalpy_kcal_per_mol": 5.5}
{"isomer": "COC(=O)C[C@@H](C)CC(=O)O", "relative_enthalpy_kcal_per_mol": 8.3}
{"isomer": "CC(=O)C[C@@H](O)COC(C)=O", "relative_enthalpy_kcal_per_mol": 21.5}
{"isomer": "COC(=O)C[C@@H](O)CC(C)=O", "relative_enthalpy_kcal_per_mol": 23.7}
{"isomer": "CC(=O)CC(=O)OCCCO", "relative_enthalpy_kcal_per_mol": 28.6}
{"isomer": "CC(=O)OOC(=O)CC(C)C", "relative_enthalpy_kcal_per_mol": 67.1}
{"isomer": "O=C(C[C@@H](O)CC1CC1)OO", "relative_enthalpy_kcal_per_mol": 98.1}

C15H14O3 (±0.8 kcal/mol):

{"isomer": "O=C(OCCc1ccccc1)c1cccc(O)c1", "relative_enthalpy_kcal_per_mol": 0.0}
{"isomer": "COc1ccc(-c2ccc(CC(=O)O)cc2)cc1", "relative_enthalpy_kcal_per_mol": 1.6}
{"isomer": "O=C(O)Cc1cccc(COc2ccccc2)c1", "relative_enthalpy_kcal_per_mol": 3.7}
{"isomer": "O=C(CCC(=O)c1ccco1)Cc1ccccc1", "relative_enthalpy_kcal_per_mol": 23.3}
{"isomer": "C=C(CO/C=C\\Oc1ccccc1)c1ccco1", "relative_enthalpy_kcal_per_mol": 69.6}